Computed conformers (gas phase, atoms numbered as in the SMILES, hydrogens last, from a machine-learned potential, ±0.4 kJ/mol):

C1C[C@H]2CC[C@H]3CSCN[C@@]23N1

conformer: shape, energy above the lowest (kJ/mol)
1: C5 on C6 axial; N12 on C11 axial; C3 on C11 equatorial, 0.0
2: differs in other angles, 16.0
3: differs in other angles, 22.3
4: differs in other angles, 23.2
5: differs in other angles, 29.7

C1C[C@H]2CC[C@@H]3CSCN[C@]23N1

1: differs in other angles, 0.0
2: differs in other angles, 10.7

CP(C)c1ccc(F)c([C@H](/C=N/[C@H]2CCCSC2)c2nnc[nH]2)c1

1: C1-P2-C4-C5 -123°; C7-C9-C10-C11 -71°; C9-C10-C11-N12 -111°; C11-N12-C13-C14 119°; C9-C10-C19-N20 -71°; N12 on C13 equatorial; hydrogen bond N23-H···N12 2.04 Å, 0.0
2: C1-P2-C4-C5 -129°; C7-C9-C10-C11 -106°; C9-C10-C11-N12 -104°; C11-N12-C13-C14 121°; C9-C10-C19-N20 -78°; N12 on C13 equatorial; hydrogen bond N23-H···N12 2.08 Å, 2.1
3: C1-P2-C4-C5 -178°; C7-C9-C10-C11 -95°; C9-C10-C11-N12 -104°; C11-N12-C13-C14 124°; C9-C10-C19-N20 -77°; N12 on C13 equatorial; hydrogen bond N23-H···N12 2.07 Å, 4.0
4: C1-P2-C4-C5 96°; C7-C9-C10-C11 -118°; C9-C10-C11-N12 -102°; C11-N12-C13-C14 122°; C9-C10-C19-N20 -82°; N12 on C13 equatorial; hydrogen bond N23-H···N12 2.12 Å, 5.7
5: C1-P2-C4-C5 -15°; C7-C9-C10-C11 -95°; C9-C10-C11-N12 11°; C11-N12-C13-C14 118°; C9-C10-C19-N20 121°; N12 on C13 equatorial, 15.8

C=C(CO/C=C/C#CC)c1ccco1

1: C1-C2-C3-O4 117°; C2-C3-O4-C5 179°; C3-O4-C5-C6 0°; C1-C2-C10-C11 -179°, 0.0
2: C1-C2-C3-O4 -117°; C2-C3-O4-C5 -178°; C3-O4-C5-C6 -1°; C1-C2-C10-C11 180°, 0.0
3: C1-C2-C3-O4 0°; C2-C3-O4-C5 -180°; C3-O4-C5-C6 0°; C1-C2-C10-C11 -180°, 1.1
4: C1-C2-C3-O4 133°; C2-C3-O4-C5 -75°; C3-O4-C5-C6 1°; C1-C2-C10-C11 178°, 1.8
5: C1-C2-C3-O4 -7°; C2-C3-O4-C5 -81°; C3-O4-C5-C6 6°; C1-C2-C10-C11 -179°, 2.6